**Geometry (computed, gas phase, Å, at the energy minimum)**

**C=CCC(=O)OCCO, C6H10O3**

Rotational constants (GHz): 3.498, 0.806, 0.735

19
C6H10O3
C -2.3368 2.0900 1.6326
C -1.0695 1.9773 1.2431
C -0.2240 0.7793 1.5398
C 0.4353 0.2217 0.3042
O 0.7352 0.8789 -0.6656
O 0.6753 -1.0842 0.4270
C 1.4198 -1.7202 -0.6382
C 0.6470 -1.8481 -1.9418
O 0.9079 -0.8220 -2.8684
H -2.9149 2.9737 1.4068
H -2.8281 1.3015 2.1874
H -0.5976 2.7715 0.6797
H -0.7958 -0.0056 2.0299
H 0.5937 1.0498 2.2151
H 2.3454 -1.1711 -0.8062
H 1.6421 -2.7006 -0.2273
H 0.9457 -2.7767 -2.4264
H -0.4204 -1.9252 -1.7066
H 0.8397 0.0099 -2.3851

**C=CCC(=O)OCO, C5H8O3**

Rotational constants (GHz): 6.803, 0.960, 0.896

16
C5H8O3
C -2.7741 -1.1518 -0.9810
C -1.9970 -0.6252 -0.0379
C -0.9892 0.4447 -0.3098
C 0.3788 0.1051 0.2201
O 0.6183 -0.7519 1.0376
O 1.3201 0.9054 -0.3022
C 2.6474 0.6391 0.1904
O 2.7831 0.9486 1.5275
H -2.7037 -0.8304 -2.0120
H -3.4991 -1.9170 -0.7476
H -2.0727 -0.9688 0.9854
H -0.9126 0.6634 -1.3737
H -1.2740 1.3803 0.1808
H 2.8700 -0.4068 -0.0163
H 3.2869 1.3031 -0.3779
H 2.3178 0.2623 2.0165

**C=CCC(=O)OCOC(C)=O, C7H10O4**

Rotational constants (GHz): 2.948, 0.447, 0.441

21
C7H10O4
C -3.4178 -2.0016 1.9493
C -2.1778 -1.5234 1.8851
C -1.4450 -1.3102 0.6002
C -0.8783 0.0798 0.4808
O -0.7496 0.8694 1.3743
O -0.5022 0.3237 -0.8023
C 0.1117 1.5758 -1.0261
O 1.4761 1.5272 -0.6713
C 2.3085 1.0042 -1.6134
C 3.7150 0.9744 -1.1042
O 1.9366 0.6322 -2.6914
H -3.9115 -2.1505 2.8980
H -3.9709 -2.2552 1.0543
H -1.6477 -1.2624 2.7918
H -2.0779 -1.5090 -0.2632
H -0.5915 -1.9902 0.5213
H -0.3335 2.3333 -0.3929
H 0.0017 1.7731 -2.0855
H 4.3715 0.5928 -1.8771
H 3.7648 0.3412 -0.2208
H 4.0179 1.9758 -0.8070